Relaxed molecules, calculated positions (Å). Atoms in no particular order

| atom | x (Å) | y (Å) | z (Å) |
| --- | --- | --- | --- |
| C1 | 0.925 | -0.330 | 2.062 |
| H2 | -1.115 | 0.242 | 2.314 |
| F3 | 2.192 | 4.185 | -1.006 |
| C4 | 1.731 | 0.735 | -0.062 |
| H5 | -2.221 | 0.286 | -2.284 |
| C6 | 1.210 | 2.153 | 1.808 |
| H7 | -1.651 | 0.919 | 0.021 |
| C8 | 1.906 | 3.101 | -0.265 |
| F9 | 1.240 | -0.117 | 3.403 |
| H10 | 1.501 | -1.198 | 1.735 |
| H11 | -0.949 | -3.723 | -1.493 |
| H12 | 1.438 | 4.275 | 1.458 |
| H13 | -2.578 | -1.530 | -3.830 |
| H14 | -2.089 | -3.086 | -3.521 |
| C15 | -1.627 | -1.764 | -2.053 |
| C16 | -1.106 | -2.704 | -1.162 |
| C17 | -0.981 | -1.035 | 0.594 |
| H18 | 1.814 | -0.253 | -0.496 |
| H19 | 2.343 | 1.757 | -1.867 |
| C20 | 1.508 | 3.278 | 1.049 |
| C21 | 1.319 | 0.877 | 1.260 |
| C22 | -0.566 | -0.641 | 1.984 |
| C23 | -1.821 | -0.456 | -1.606 |
| N24 | -1.889 | -2.109 | -3.381 |
| C25 | -1.500 | -0.103 | -0.302 |
| H26 | -0.395 | -3.087 | 0.815 |
| C27 | 2.025 | 1.850 | -0.840 |
| C28 | -0.791 | -2.339 | 0.139 |
| H29 | 0.902 | 2.266 | 2.838 |
| H30 | -0.772 | -1.448 | 2.688 |

SMILES: Nc1ccc(C[C@H](F)c2ccc(F)cc2)cc1

---

| atom | x (Å) | y (Å) | z (Å) |
| --- | --- | --- | --- |
| H1 | 0.749 | 3.246 | -0.072 |
| H2 | -0.688 | 3.178 | 0.948 |
| C3 | 1.956 | -0.310 | 0.930 |
| H4 | -0.126 | 1.334 | -2.732 |
| H5 | -2.625 | 0.758 | 0.721 |
| H6 | 1.407 | 0.849 | -2.016 |
| H7 | 0.389 | 0.728 | 2.037 |
| H8 | -2.252 | -0.574 | -0.370 |
| H9 | -0.455 | -4.073 | -0.315 |
| C10 | 0.822 | -1.248 | 1.230 |
| C11 | -0.151 | -3.403 | 0.476 |
| H12 | -2.766 | 0.985 | -1.022 |
| H13 | 0.501 | -1.906 | -0.827 |
| C14 | 0.375 | -2.207 | 0.207 |
| Si15 | -0.391 | 1.056 | -0.305 |
| C16 | 0.561 | 0.248 | 1.079 |
| H17 | -0.288 | -3.739 | 1.495 |
| H18 | 0.144 | -0.350 | -2.308 |
| C19 | -0.286 | 2.902 | -0.029 |
| C20 | -2.175 | 0.506 | -0.241 |
| C21 | 0.330 | 0.675 | -1.990 |
| H22 | -0.851 | 3.447 | -0.787 |
| H23 | 0.768 | -1.621 | 2.244 |
| H24 | 2.674 | -0.119 | 1.714 |
| H25 | 2.375 | -0.357 | -0.067 |

SMILES: C=C[C@H]1C[C@H]1[Si](C)(C)C

---

| atom | x (Å) | y (Å) | z (Å) |
| --- | --- | --- | --- |
| C1 | -2.193 | -0.286 | -0.045 |
| H2 | -1.753 | -0.418 | 0.933 |
| C3 | -0.032 | 0.227 | -1.222 |
| H4 | 0.397 | 0.467 | -2.188 |
| H5 | -1.894 | 0.149 | -2.129 |
| C6 | 2.344 | -0.048 | 1.885 |
| C7 | 3.096 | 0.265 | 0.788 |
| C8 | 2.310 | 0.384 | -0.383 |
| S9 | 0.685 | -0.197 | 1.493 |
| C10 | -1.368 | 0.041 | -1.188 |
| C11 | 0.967 | 0.162 | -0.174 |
| Cl12 | -4.539 | -0.823 | 1.155 |
| H13 | 2.706 | 0.625 | -1.359 |
| C14 | -3.517 | -0.434 | -0.173 |
| H15 | -4.042 | -0.322 | -1.109 |
| H16 | 4.165 | 0.405 | 0.819 |
| H17 | 2.672 | -0.198 | 2.899 |

SMILES: Cl/C=C/C=C\c1cccs1

---

| atom | x (Å) | y (Å) | z (Å) |
| --- | --- | --- | --- |
| H1 | 3.868 | -1.507 | 1.764 |
| C2 | -1.633 | 1.266 | -2.914 |
| H3 | 3.571 | 0.057 | 0.972 |
| O4 | -1.950 | 1.445 | -1.607 |
| C5 | -1.225 | -0.007 | -3.140 |
| O6 | -0.843 | 0.680 | 1.227 |
| H7 | -2.789 | 0.882 | 0.744 |
| H8 | 1.650 | 1.243 | 1.570 |
| C9 | 3.099 | -0.836 | 1.394 |
| O10 | 2.289 | -0.493 | 2.503 |
| C11 | -1.982 | 0.207 | 0.474 |
| H12 | -2.215 | -0.807 | 0.783 |
| O13 | 0.073 | -1.373 | 1.047 |
| C14 | -1.734 | 0.250 | -0.983 |
| H15 | -1.754 | 2.124 | -3.548 |
| C16 | -1.289 | -0.672 | -1.875 |
| H17 | 0.883 | 0.819 | 3.101 |
| C18 | 1.279 | 0.406 | 2.175 |
| H19 | -1.027 | -1.688 | -1.643 |
| H20 | -0.918 | -0.420 | -4.084 |
| C21 | 0.127 | -0.232 | 1.420 |
| H22 | 2.520 | -1.342 | 0.621 |

SMILES: COCC(=O)OCc1ccco1

---

| atom | x (Å) | y (Å) | z (Å) |
| --- | --- | --- | --- |
| C1 | -0.387 | 0.735 | 0.348 |
| H2 | 1.949 | -1.382 | 1.825 |
| C3 | -0.451 | 2.216 | 0.164 |
| C4 | -1.499 | 0.137 | 1.093 |
| C5 | 0.949 | -1.453 | -0.098 |
| H6 | 3.078 | -1.144 | -0.401 |
| H7 | -1.446 | -0.921 | 1.305 |
| H8 | -1.892 | 3.689 | -0.696 |
| C9 | 0.659 | 0.038 | -0.136 |
| H10 | 1.423 | 0.626 | -0.634 |
| H11 | 2.506 | -2.747 | -0.875 |
| H12 | 0.623 | 3.865 | -0.856 |
| C13 | 0.169 | 2.899 | -1.017 |
| H14 | -1.115 | -2.166 | -0.293 |
| C15 | -1.328 | 2.796 | -0.917 |
| C16 | 1.154 | -1.947 | 1.338 |
| H17 | 0.656 | 2.288 | -1.762 |
| H18 | -2.686 | 1.872 | 1.358 |
| H19 | 0.119 | -3.320 | -0.801 |
| C20 | 2.253 | -1.686 | -0.865 |
| H21 | 0.256 | -1.847 | 1.943 |
| C22 | -0.152 | -2.263 | -0.790 |
| H23 | -1.818 | 2.090 | -1.571 |
| H24 | -3.342 | 0.311 | 2.097 |
| H25 | 1.441 | -3.001 | 1.331 |
| H26 | 2.161 | -1.347 | -1.897 |
| H27 | -0.438 | 2.780 | 1.088 |
| C28 | -2.565 | 0.814 | 1.541 |
| H29 | -0.276 | -1.933 | -1.822 |

SMILES: C=C/C(=C\C(C)(C)C)C1CC1

---

| atom | x (Å) | y (Å) | z (Å) |
| --- | --- | --- | --- |
| C1 | 1.568 | 0.706 | -0.829 |
| H2 | 1.554 | 0.817 | -1.900 |
| Si3 | -1.171 | -0.393 | -0.605 |
| H4 | -2.356 | -2.550 | -0.366 |
| O5 | 2.230 | 0.489 | 3.541 |
| C6 | 0.514 | 0.209 | -0.065 |
| H7 | -2.411 | 0.596 | 1.302 |
| H8 | 0.438 | -0.049 | 2.060 |
| C9 | -2.480 | 0.653 | 0.215 |
| H10 | -0.462 | -0.821 | -2.939 |
| C11 | 2.642 | 1.033 | 0.024 |
| H12 | -2.382 | 1.701 | -0.070 |
| H13 | 3.605 | 1.438 | -0.226 |
| H14 | -0.619 | -2.807 | -0.554 |
| N15 | 0.941 | 0.235 | 1.237 |
| H16 | -3.478 | 0.316 | -0.070 |
| O17 | 4.000 | 1.291 | 2.557 |
| H18 | -1.110 | 0.814 | -2.766 |
| C19 | -1.238 | -0.225 | -2.457 |
| C20 | -1.372 | -2.173 | -0.084 |
| H21 | -1.275 | -2.286 | 0.997 |
| H22 | -2.203 | -0.567 | -2.835 |
| N23 | 2.862 | 0.846 | 2.546 |
| C24 | 2.207 | 0.725 | 1.291 |

SMILES: C[Si](C)(C)c1ccc([N+](=O)[O-])[nH]1